**Reaction energies (calculated, gas phase, 298.15 K, ±0.6 kcal/mol)**

reaction: type, reaction enthalpy (kcal/mol), Gibbs energy of reaction (kcal/mol), log10 K
O=[N+]([O-])C1OCCCS1=O + O → O=[N+]([O-])C1OCCCS1 + OO: reverse of the oxidation of the sulfur atom with hydrogen peroxide, 47.5, 46.2, -33.9
NC1OCCCS1 + 2 O → O=[N+]([O-])C1OCCCS1 + 3 [H][H]: reverse of the reduction of the nitro group with hydrogen, 111.5, 108.2, -79.3
O=[N+]([O-])C1OC(Cl)CCS1 + Cl → O=[N+]([O-])C1OCCCS1 + ClCl: reverse of the chlorination of a saturated carbon, 27.6, 27.2, -19.9
O=[N+]([O-])C1OCCC(Cl)S1 + Cl → O=[N+]([O-])C1OCCCS1 + ClCl: reverse of the chlorination of a saturated carbon, 27.0, 26.5, -19.4